# Geometry and vibrations, computed (isolated molecules, Å, at the energy minimum)

## CC(=O)Oc1cc(-c2ccccc2)n[nH]1, C11H10N2O2

Frequencies (harmonic, cm-1): 11, 37, 59, 85, 94, 113, 203, 242, 262, 345, 372, 407, 416, 479, 508, 573, 604, 605, 626, 685, 696, 703, 712, 766, 772, 797, 859, 928, 935, 963, 990, 1007, 1017, 1025, 1045, 1054, 1072, 1083, 1100, 1170, 1175, 1200, 1227, 1268, 1300, 1320, 1352, 1410, 1421, 1476, 1480, 1487, 1488, 1519, 1557, 1608, 1636, 1658, 1810, 3069, 3145, 3179, 3186, 3188, 3195, 3206, 3212, 3283, 3680
Zero-point energy: 509 kJ/mol
Entropy at 298.15 K (vibrations below 60 cm^-1 counted as 60): 477.8 J/(mol K)
Rotational constants (GHz): 2.568, 0.246, 0.225

25
C11H10N2O2
C -4.9415 1.3059 1.5421
C -3.5515 1.6611 1.1217
O -3.1059 2.7717 1.0161
O -2.8398 0.5317 0.8688
C -1.5326 0.5920 0.4714
C -0.7280 -0.4855 0.2045
C 0.5072 0.0995 -0.1607
C 1.7527 -0.5721 -0.5515
C 1.8326 -1.9641 -0.5964
C 3.0167 -2.5928 -0.9643
C 4.1359 -1.8370 -1.2926
C 4.0624 -0.4473 -1.2514
C 2.8817 0.1818 -0.8837
N 0.4463 1.4303 -0.1157
N -0.8110 1.7127 0.2725
H -4.9045 0.6885 2.4369
H -5.4982 2.2151 1.7344
H -5.4229 0.7257 0.7581
H -1.0053 -1.5209 0.2665
H 0.9682 -2.5627 -0.3434
H 3.0641 -3.6723 -0.9940
H 5.0568 -2.3249 -1.5786
H 4.9281 0.1477 -1.5064
H 2.8174 1.2596 -0.8486
H -1.1287 2.6565 0.3941

## COC(=O)COC(=O)CCc1ccccc1, C12H14O4

Frequencies (harmonic, cm-1): 23, 38, 47, 52, 66, 104, 148, 151, 176, 194, 235, 274, 318, 350, 362, 399, 411, 494, 511, 578, 593, 610, 628, 674, 708, 711, 764, 784, 850, 861, 870, 923, 970, 978, 988, 1005, 1020, 1032, 1050, 1052, 1067, 1087, 1107, 1170, 1181, 1186, 1200, 1221, 1225, 1239, 1244, 1302, 1328, 1334, 1360, 1377, 1384, 1413, 1468, 1473, 1482, 1486, 1492, 1493, 1504, 1533, 1632, 1654, 1799, 1805, 3050, 3059, 3065, 3097, 3105, 3118, 3150, 3157, 3163, 3177, 3184, 3188, 3196, 3204
Zero-point energy: 641 kJ/mol
Entropy at 298.15 K (vibrations below 60 cm^-1 counted as 60): 524.7 J/(mol K)
Rotational constants (GHz): 0.766, 0.431, 0.323

30
C12H14O4
C 2.3011 1.2637 0.8660
O 1.9828 -0.1095 0.6049
C 2.3357 -0.9535 1.5722
O 2.9301 -0.6502 2.5729
C 1.9501 -2.3856 1.2632
O 1.0278 -2.5060 0.1889
C -0.2020 -2.0266 0.4656
O -0.5152 -1.6150 1.5526
C -1.1022 -2.0938 -0.7371
C -2.2197 -1.0556 -0.6641
C -1.7006 0.3545 -0.7752
C -1.5777 1.1672 0.3510
C -1.0867 2.4642 0.2394
C -0.7029 2.9635 -1.0001
C -0.8122 2.1574 -2.1290
C -1.3089 0.8642 -2.0140
H 1.9573 1.8089 -0.0051
H 3.3720 1.3792 1.0094
H 1.7779 1.6005 1.7571
H 1.5560 -2.8241 2.1761
H 2.8420 -2.9221 0.9512
H -1.5184 -3.1032 -0.7720
H -0.4951 -1.9652 -1.6319
H -2.9239 -1.2500 -1.4738
H -2.7558 -1.1774 0.2758
H -1.8597 0.7742 1.3182
H -1.0041 3.0841 1.1217
H -0.3251 3.9727 -1.0871
H -0.5199 2.5375 -3.0979
H -1.4027 0.2460 -2.8988

## CNC(=O)[C@H](N)c1ccncc1, C8H11N3O

Frequencies (harmonic, cm-1): 15, 35, 50, 90, 153, 222, 234, 242, 296, 348, 379, 385, 481, 521, 603, 617, 668, 678, 733, 771, 820, 863, 880, 892, 943, 984, 1006, 1009, 1090, 1093, 1107, 1117, 1155, 1171, 1190, 1225, 1244, 1267, 1293, 1336, 1359, 1387, 1445, 1450, 1502, 1518, 1530, 1580, 1611, 1645, 1658, 1751, 3040, 3046, 3118, 3159, 3170, 3176, 3205, 3207, 3502, 3587, 3612
Zero-point energy: 499 kJ/mol
Entropy at 298.15 K (vibrations below 60 cm^-1 counted as 60): 447.7 J/(mol K)
Rotational constants (GHz): 1.692, 0.590, 0.554

23
C8H11N3O
C -1.8855 2.2241 1.7334
N -0.6988 1.4452 1.4608
C -0.7349 0.1037 1.3521
O -1.7244 -0.5842 1.5362
C 0.5947 -0.5381 0.9336
N 1.7244 0.3334 1.2433
C 0.5190 -0.8204 -0.5492
C 1.1350 -0.0068 -1.4935
C 1.0003 -0.3230 -2.8418
N 0.3060 -1.3657 -3.2981
C -0.2899 -2.1341 -2.3805
C -0.2149 -1.9084 -1.0135
H -2.6087 1.5790 2.2232
H -1.6396 3.0565 2.3877
H -2.3299 2.6094 0.8161
H 0.1779 1.8865 1.2384
H 0.6227 -1.4964 1.4574
H 2.5674 -0.0320 0.8191
H 1.8802 0.3501 2.2429
H 1.7055 0.8604 -1.1947
H 1.4758 0.2961 -3.5920
H -0.8533 -2.9762 -2.7608
H -0.7290 -2.5589 -0.3203

## FC(F)(F)O/C(=N/[C@H]1CCC[C@H]2CSCN[C@H]21)c1nn[nH]n1, C11H15F3N6OS

Frequencies (harmonic, cm-1): 16, 26, 36, 51, 54, 82, 91, 107, 137, 159, 187, 204, 220, 239, 265, 299, 319, 342, 347, 412, 425, 446, 453, 471, 520, 533, 590, 610, 616, 624, 657, 668, 688, 701, 737, 767, 783, 794, 801, 829, 856, 897, 904, 933, 948, 974, 980, 1010, 1025, 1040, 1054, 1073, 1106, 1107, 1119, 1123, 1132, 1168, 1187, 1193, 1204, 1218, 1226, 1232, 1243, 1252, 1270, 1277, 1291, 1293, 1308, 1324, 1339, 1346, 1352, 1365, 1370, 1381, 1393, 1414, 1419, 1467, 1474, 1476, 1486, 1495, 1504, 1512, 1536, 1765, 2980, 2988, 3018, 3021, 3029, 3031, 3045, 3060, 3076, 3083, 3085, 3095, 3116, 3509, 3651
Zero-point energy: 749 kJ/mol
Entropy at 298.15 K (vibrations below 60 cm^-1 counted as 60): 600.9 J/(mol K)
Rotational constants (GHz): 0.330, 0.180, 0.154

37
C11H15F3N6OS
F -2.0386 -3.3041 3.7513
C -1.6280 -2.7107 2.6449
F -2.5731 -1.8652 2.2529
F -1.4697 -3.6316 1.7091
O -0.4630 -2.0761 2.9616
C 0.2010 -1.3642 1.9828
N -0.2496 -1.2652 0.8190
C 0.4402 -0.5339 -0.2332
C 0.4919 -1.3966 -1.4849
C 1.1779 -0.6184 -2.5990
C 0.3959 0.6543 -2.8894
C 0.2398 1.5578 -1.6643
C -0.7319 2.6957 -2.0266
S -1.6559 3.3253 -0.6091
C -2.4889 1.7656 -0.1664
N -1.7279 0.6081 -0.6315
C -0.2899 0.7945 -0.4431
C 1.4346 -0.8130 2.5801
N 2.1894 -1.4743 3.4912
N 3.1815 -0.6790 3.7825
N 2.9919 0.4096 3.0593
N 1.9218 0.3876 2.2895
H 1.4663 -0.2817 0.0509
H -0.5238 -1.6644 -1.7818
H 1.0239 -2.3218 -1.2590
H 2.2023 -0.3740 -2.3011
H 1.2471 -1.2300 -3.4988
H -0.6044 0.3738 -3.2289
H 0.8615 1.2237 -3.6967
H 1.2129 1.9826 -1.3979
H -1.4453 2.3474 -2.7720
H -0.2032 3.5505 -2.4459
H -3.4810 1.7391 -0.6133
H -2.5918 1.8038 0.9242
H -2.0357 -0.2081 -0.1155
H -0.0924 1.3939 0.4549
H 3.6144 1.1993 3.1043